# Reaction energies (computed, gas phase, 298.15 K, ±0.6 kcal/mol)

reaction: ΔH (kcal/mol)
COC(=O)C=CCBr + chlorine, ClCl ⇌ O=C(C=CCBr)OCCl + hydrogen chloride, Cl: -27.4
COC(=O)C=CCBr + hydrogen bromide, Br ⇌ COC(=O)C(Br)CCBr: -14.1
COC(=O)C=CCC(=O)OC + hydrogen chloride, Cl ⇌ COC(=O)CCC(Cl)C(=O)OC: -11.3
COC(=O)C=CCC(=O)OC + hydrogen bromide, Br ⇌ COC(=O)CC(Br)CC(=O)OC: -16.2